Geometry, computed (isolated molecules, Å, at the energy minimum)

COC(=O)[C@H]1C[C@@H](C(=O)Nc2nncs2)c2c(C=O)cccc21, C15H13N3O4S

36
C15H13N3O4S
C 2.645 2.733 2.106
O 1.893 1.561 2.438
C 2.019 0.562 1.557
O 2.788 0.570 0.632
C 1.127 -0.609 1.930
C -0.342 -0.236 2.222
C -1.096 -0.472 0.904
C -1.054 0.789 0.047
O -0.225 1.667 0.218
N -1.995 0.857 -0.934
C -2.070 1.884 -1.853
N -2.978 1.872 -2.785
N -2.886 2.970 -3.600
C -1.918 3.757 -3.246
S -1.008 3.243 -1.876
C -0.269 -1.556 0.240
C -0.606 -2.443 -0.791
C -1.949 -2.552 -1.378
O -2.895 -1.828 -1.131
C 0.368 -3.331 -1.256
C 1.653 -3.331 -0.726
C 1.975 -2.461 0.311
C 1.004 -1.594 0.798
H 2.316 3.116 1.143
H 2.437 3.446 2.895
H 3.706 2.504 2.061
H 1.588 -1.064 2.810
H -0.443 0.782 2.584
H -0.736 -0.920 2.972
H -2.131 -0.776 1.049
H -2.624 0.072 -1.067
H -1.696 4.673 -3.771
H -2.070 -3.386 -2.088
H 0.107 -4.028 -2.042
H 2.396 -4.014 -1.111
H 2.969 -2.459 0.735

Rotational constants (GHz): 0.319, 0.212, 0.148

COC(=O)[C@H]1C[C@H](C(=O)O)[C@H]1C(C)(C)CNO, C11H19NO5

36
C11H19NO5
C 1.974 3.578 1.115
O 0.753 2.830 1.086
C 0.420 2.357 -0.129
O 1.081 2.560 -1.117
C -0.853 1.561 -0.077
C -1.450 1.365 -1.486
C -0.716 0.009 -1.591
C -1.465 -1.124 -2.216
O -2.576 -1.477 -1.895
O -0.765 -1.746 -3.180
C -0.664 0.009 -0.042
C 0.422 -0.733 0.733
C 1.845 -0.370 0.317
C 0.233 -0.451 2.223
C 0.238 -2.236 0.462
N -1.103 -2.701 0.832
O -1.576 -3.637 -0.149
H 2.103 3.885 2.146
H 1.904 4.442 0.459
H 2.806 2.956 0.792
H -1.495 1.967 0.701
H -2.526 1.211 -1.432
H -1.195 2.112 -2.232
H 0.263 0.128 -2.047
H -1.317 -2.474 -3.496
H -1.623 -0.390 0.293
H 2.000 -0.484 -0.756
H 2.552 -1.026 0.827
H 2.099 0.652 0.590
H -0.763 -0.752 2.549
H 0.358 0.611 2.434
H 0.970 -1.001 2.811
H 0.366 -2.438 -0.602
H 1.024 -2.786 0.989
H -1.046 -3.266 1.668
H -2.280 -3.141 -0.580

Rotational constants (GHz): 0.740, 0.344, 0.276

COC(=O)[C@H]1C[C@H](C(=O)O)[C@@H]1C(C)(C)CNO, C11H19NO5

36
C11H19NO5
C -2.217 -3.588 0.259
O -1.672 -2.387 0.819
C -0.506 -1.999 0.295
O 0.084 -2.633 -0.554
C -0.004 -0.743 0.935
C 1.169 -0.866 1.938
C 1.745 0.457 1.380
C 1.366 1.690 2.145
O 1.951 2.742 2.080
O 0.279 1.530 2.933
C 0.899 0.173 0.090
C 0.356 1.255 -0.848
C 1.521 2.131 -1.307
C -0.730 2.128 -0.222
C -0.209 0.546 -2.084
N -1.312 -0.351 -1.722
O -1.391 -1.406 -2.691
H -3.108 -3.800 0.839
H -1.503 -4.402 0.336
H -2.474 -3.427 -0.785
H -0.832 -0.206 1.389
H 0.920 -0.902 2.994
H 1.819 -1.697 1.671
H 2.818 0.512 1.220
H 0.127 2.388 3.350
H 1.531 -0.490 -0.509
H 1.971 2.657 -0.466
H 2.293 1.527 -1.788
H 1.178 2.874 -2.029
H -1.132 2.805 -0.979
H -1.554 1.531 0.169
H -0.340 2.745 0.585
H 0.566 -0.085 -2.518
H -0.497 1.284 -2.841
H -2.196 0.126 -1.845
H -0.916 -2.117 -2.238

Rotational constants (GHz): 0.695, 0.373, 0.286

COC(=O)[C@H]1C[C@@H](C(=O)O)[C@@H]1C(C)(C)CNO, C11H19NO5

36
C11H19NO5
C 3.059 2.916 1.564
O 2.566 1.570 1.523
C 1.344 1.441 0.991
O 0.702 2.374 0.572
C 0.879 0.018 1.019
C 0.176 -0.456 2.317
C -0.795 -1.273 1.441
C -2.235 -1.269 1.851
O -2.822 -0.314 2.289
O -2.832 -2.464 1.660
C -0.415 -0.332 0.260
C -0.380 -0.854 -1.175
C -1.805 -1.207 -1.600
C 0.505 -2.092 -1.316
C 0.202 0.223 -2.099
N -0.582 1.451 -2.079
O 0.010 2.321 -3.068
H 2.407 3.537 2.173
H 4.047 2.850 2.003
H 3.107 3.328 0.560
H 1.707 -0.645 0.773
H 0.776 -0.996 3.044
H -0.358 0.363 2.794
H -0.446 -2.290 1.280
H -3.754 -2.350 1.925
H -1.077 0.536 0.320
H -1.817 -1.551 -2.636
H -2.460 -0.341 -1.525
H -2.204 -2.009 -0.976
H 1.537 -1.893 -1.027
H 0.132 -2.920 -0.713
H 0.512 -2.423 -2.355
H 0.186 -0.151 -3.123
H 1.253 0.411 -1.838
H -0.381 1.940 -1.211
H -0.743 2.550 -3.616

Rotational constants (GHz): 0.520, 0.368, 0.268

COC(=O)[C@H]1C[C@H](C(F)F)C[C@@H]2CCS[C@]2(B(O)O)[C@@H]1C(F)(F)F, C13H18BF5O4S

42
C13H18BF5O4S
C -1.286 -3.010 -3.755
O -0.370 -2.129 -3.090
C -0.752 -1.754 -1.865
O -1.789 -2.096 -1.352
C 0.229 -0.772 -1.254
C -0.312 0.621 -1.603
C -1.431 1.102 -0.680
C -2.404 1.942 -1.473
F -1.785 3.050 -1.971
F -3.421 2.382 -0.686
C -0.852 1.903 0.476
C -0.137 1.114 1.576
C 0.704 2.107 2.384
C 1.953 2.430 1.556
S 2.351 0.936 0.574
C 0.892 0.006 1.216
B 1.286 -0.641 2.647
O 0.261 -1.047 3.447
O 2.560 -0.707 3.099
C 0.393 -1.095 0.246
C 1.290 -2.329 0.317
F 2.564 -2.038 0.018
F 1.293 -2.892 1.530
F 0.901 -3.281 -0.541
H -2.250 -2.525 -3.882
H -0.834 -3.226 -4.715
H -1.416 -3.919 -3.174
H 1.185 -0.890 -1.762
H 0.506 1.338 -1.574
H -0.654 0.585 -2.641
H -2.013 0.250 -0.317
H -2.843 1.403 -2.313
H -1.649 2.458 0.973
H -0.175 2.646 0.051
H -0.891 0.648 2.213
H 0.999 1.672 3.340
H 0.143 3.017 2.600
H 2.803 2.683 2.184
H 1.779 3.252 0.865
H 0.581 -1.424 4.270
H 3.164 -0.343 2.439
H -0.576 -1.428 0.627

Rotational constants (GHz): 0.259, 0.223, 0.146

COC(=O)[C@H]1C[C@H](C(F)F)C[C@@H]2CCS[C@@]2(B(O)O)[C@@H]1C(F)(F)F, C13H18BF5O4S

42
C13H18BF5O4S
C 0.882 -3.550 1.852
O 0.094 -2.508 1.260
C -0.086 -1.436 2.044
O 0.390 -1.345 3.148
C -0.962 -0.348 1.439
C -0.324 1.021 1.720
C 1.140 1.144 1.302
C 1.739 2.347 1.995
F 3.066 2.454 1.709
F 1.153 3.498 1.564
C 1.382 1.219 -0.201
C 0.822 0.041 -0.998
C 1.441 0.004 -2.392
C 0.830 -1.179 -3.120
S -0.922 -1.190 -2.631
C -0.720 0.008 -1.208
B -1.283 1.441 -1.714
O -1.333 2.492 -0.851
O -1.671 1.649 -2.994
C -1.458 -0.640 0.003
C -2.958 -0.398 -0.037
F -3.600 -1.290 0.732
F -3.452 -0.522 -1.276
F -3.315 0.815 0.404
H 1.871 -3.176 2.102
H 0.401 -3.915 2.755
H 0.940 -4.330 1.102
H -1.848 -0.390 2.078
H -0.917 1.797 1.243
H -0.382 1.174 2.799
H 1.692 0.291 1.708
H 1.635 2.306 3.079
H 2.461 1.239 -0.364
H 0.986 2.156 -0.588
H 1.098 -0.894 -0.494
H 2.526 -0.086 -2.334
H 1.211 0.934 -2.919
H 0.895 -1.096 -4.202
H 1.292 -2.113 -2.808
H -1.697 3.274 -1.276
H -1.639 0.817 -3.487
H -1.375 -1.715 -0.143

Rotational constants (GHz): 0.258, 0.203, 0.179